Computed deprotonation enthalpy by substituent (isolated molecules, 298.15 K, from a machine-learned potential, ±2 kJ/mol):

{"substituent": "carboxymethyl", "molecule": "COC(=O)CC(=O)N(C)CCC(=O)O", "product": "COC(=O)[CH-]C(=O)N(C)CCC(=O)O", "deprotonation_enthalpy_kj_per_mol": 1403}
{"substituent": "carboxy", "molecule": "COC(=O)CC(=O)N(C)CC(=O)O", "product": "COC(=O)[CH-]C(=O)N(C)CC(=O)O", "deprotonation_enthalpy_kj_per_mol": 1406}
{"substituent": "methylsulfonyl", "molecule": "COC(=O)CC(=O)N(C)CS(C)(=O)=O", "product": "COC(=O)[CH-]C(=O)N(C)CS(C)(=O)=O", "deprotonation_enthalpy_kj_per_mol": 1419}
{"substituent": "nitro", "molecule": "COC(=O)CC(=O)N(C)C[N+](=O)[O-]", "product": "COC(=O)[CH-]C(=O)N(C)C[N+](=O)[O-]", "deprotonation_enthalpy_kj_per_mol": 1422}
{"substituent": "bromo", "molecule": "COC(=O)CC(=O)N(C)CBr", "product": "COC(=O)[CH-]C(=O)N(C)CBr", "deprotonation_enthalpy_kj_per_mol": 1423}
{"substituent": "carbamoyl", "molecule": "COC(=O)CC(=O)N(C)CC(N)=O", "product": "COC(=O)[CH-]C(=O)N(C)CC(N)=O", "deprotonation_enthalpy_kj_per_mol": 1423}
{"substituent": "acetamido", "molecule": "COC(=O)CC(=O)N(C)CNC(C)=O", "product": "COC(=O)[CH-]C(=O)N(C)CNC(C)=O", "deprotonation_enthalpy_kj_per_mol": 1428}
{"substituent": "cyano", "molecule": "COC(=O)CC(=O)N(C)CC#N", "product": "COC(=O)[CH-]C(=O)N(C)CC#N", "deprotonation_enthalpy_kj_per_mol": 1430}
{"substituent": "chloro", "molecule": "COC(=O)CC(=O)N(C)CCl", "product": "COC(=O)[CH-]C(=O)N(C)CCl", "deprotonation_enthalpy_kj_per_mol": 1432}
{"substituent": "hydroxy", "molecule": "COC(=O)CC(=O)N(C)CO", "product": "COC(=O)[CH-]C(=O)N(C)CO", "deprotonation_enthalpy_kj_per_mol": 1437}
{"substituent": "acetyl", "molecule": "COC(=O)CC(=O)N(C)CC(C)=O", "product": "COC(=O)[CH-]C(=O)N(C)CC(C)=O", "deprotonation_enthalpy_kj_per_mol": 1439}
{"substituent": "mercapto", "molecule": "COC(=O)CC(=O)N(C)CS", "product": "COC(=O)[CH-]C(=O)N(C)CS", "deprotonation_enthalpy_kj_per_mol": 1441}
{"substituent": "trifluoromethyl", "molecule": "COC(=O)CC(=O)N(C)CC(F)(F)F", "product": "COC(=O)[CH-]C(=O)N(C)CC(F)(F)F", "deprotonation_enthalpy_kj_per_mol": 1441}
{"substituent": "hydroxymethyl", "molecule": "COC(=O)CC(=O)N(C)CCO", "product": "COC(=O)[CH-]C(=O)N(C)CCO", "deprotonation_enthalpy_kj_per_mol": 1446}
{"substituent": "methylthio", "molecule": "COC(=O)CC(=O)N(C)CSC", "product": "COC(=O)[CH-]C(=O)N(C)CSC", "deprotonation_enthalpy_kj_per_mol": 1450}
{"substituent": "acetoxy", "molecule": "COC(=O)CC(=O)N(C)COC(C)=O", "product": "COC(=O)[CH-]C(=O)N(C)COC(C)=O", "deprotonation_enthalpy_kj_per_mol": 1451}
{"substituent": "methoxycarbonyl", "molecule": "COC(=O)CC(=O)N(C)CC(=O)OC", "product": "COC(=O)[CH-]C(=O)N(C)CC(=O)OC", "deprotonation_enthalpy_kj_per_mol": 1454}
{"substituent": "methoxy", "molecule": "COCN(C)C(=O)CC(=O)OC", "product": "COCN(C)C(=O)[CH-]C(=O)OC", "deprotonation_enthalpy_kj_per_mol": 1455}
{"substituent": "ethynyl", "molecule": "C#CCN(C)C(=O)CC(=O)OC", "product": "C#CCN(C)C(=O)[CH-]C(=O)OC", "deprotonation_enthalpy_kj_per_mol": 1455}
{"substituent": "amino", "molecule": "COC(=O)CC(=O)N(C)CN", "product": "COC(=O)[CH-]C(=O)N(C)CN", "deprotonation_enthalpy_kj_per_mol": 1455}
{"substituent": "formyl", "molecule": "COC(=O)CC(=O)N(C)CC=O", "product": "COC(=O)[CH-]C(=O)N(C)CC=O", "deprotonation_enthalpy_kj_per_mol": 1456}
{"substituent": "fluoro", "molecule": "COC(=O)CC(=O)N(C)CF", "product": "COC(=O)[CH-]C(=O)N(C)CF", "deprotonation_enthalpy_kj_per_mol": 1458}
{"substituent": "phenyl", "molecule": "COC(=O)CC(=O)N(C)Cc1ccccc1", "product": "COC(=O)[CH-]C(=O)N(C)Cc1ccccc1", "deprotonation_enthalpy_kj_per_mol": 1459}
{"substituent": "tert-butyl", "molecule": "COC(=O)CC(=O)N(C)CC(C)(C)C", "product": "COC(=O)[CH-]C(=O)N(C)CC(C)(C)C", "deprotonation_enthalpy_kj_per_mol": 1460}
{"substituent": "benzyl", "molecule": "COC(=O)CC(=O)N(C)CCc1ccccc1", "product": "COC(=O)[CH-]C(=O)N(C)CCc1ccccc1", "deprotonation_enthalpy_kj_per_mol": 1461}
{"substituent": "isopropyl", "molecule": "COC(=O)CC(=O)N(C)CC(C)C", "product": "COC(=O)[CH-]C(=O)N(C)CC(C)C", "deprotonation_enthalpy_kj_per_mol": 1467}
{"substituent": "vinyl", "molecule": "C=CCN(C)C(=O)CC(=O)OC", "product": "C=CCN(C)C(=O)[CH-]C(=O)OC", "deprotonation_enthalpy_kj_per_mol": 1468}
{"substituent": "cyclopropyl", "molecule": "COC(=O)CC(=O)N(C)CC1CC1", "product": "COC(=O)[CH-]C(=O)N(C)CC1CC1", "deprotonation_enthalpy_kj_per_mol": 1471}
{"substituent": "dimethylamino", "molecule": "COC(=O)CC(=O)N(C)CN(C)C", "product": "COC(=O)[CH-]C(=O)N(C)CN(C)C", "deprotonation_enthalpy_kj_per_mol": 1472}
{"substituent": "ethyl", "molecule": "CCCN(C)C(=O)CC(=O)OC", "product": "CCCN(C)C(=O)[CH-]C(=O)OC", "deprotonation_enthalpy_kj_per_mol": 1472}
{"substituent": "methyl", "molecule": "CCN(C)C(=O)CC(=O)OC", "product": "CCN(C)C(=O)[CH-]C(=O)OC", "deprotonation_enthalpy_kj_per_mol": 1473}
{"substituent": "aminomethyl", "molecule": "COC(=O)CC(=O)N(C)CCN", "product": "COC(=O)[CH-]C(=O)N(C)CCN", "deprotonation_enthalpy_kj_per_mol": 1474}
{"substituent": "H", "molecule": "COC(=O)CC(=O)N(C)C", "product": "COC(=O)[CH-]C(=O)N(C)C", "deprotonation_enthalpy_kj_per_mol": 1481}